Electron affinities of radicals, calculated (gas phase, 298.15 K, ±2 kJ/mol)

{"radical": "CC(C)(C)[C](NCCO)C(=O)O", "anion": "CC(C)(C)[C-](NCCO)C(=O)O", "electron_affinity_kj_per_mol": 170}
{"radical": "CC(C)(C)C(NCC[O])C(=O)O", "anion": "CC(C)(C)C(NCC[O-])C(=O)O", "electron_affinity_kj_per_mol": 269}